# Enthalpies of isomers of C13H11F3O2, computed (isolated molecules, 298.15 K, machine-learned potential, ±0.03 eV)

{"isomer": "C=C/C=C(/C(=O)OC(F)(F)F)c1ccc(C)cc1", "relative_enthalpy_ev": 0.217}
{"isomer": "O=C(O)[C@@H]1C[C@@H]1/C=C/c1ccc(C(F)(F)F)cc1", "relative_enthalpy_ev": 0.198}
{"isomer": "C=C/C(O)=C/C(=O)Cc1ccc(C(F)(F)F)cc1", "relative_enthalpy_ev": 0.171}
{"isomer": "FC(F)(F)O/C=C/C=C/C=C\\Oc1ccccc1", "relative_enthalpy_ev": 1.578}
{"isomer": "C=C[C@@H]1C(=O)OC[C@H]1c1ccc(C(F)(F)F)cc1", "relative_enthalpy_ev": 0.000}